Conformers of CC(C)c1cccc(C(=O)NCC(=O)O)c1 (calculated, isolated molecules, atoms numbered as in the SMILES, hydrogens last, ±0.4 kJ/mol)

{"conformer": "1", "shape": "C1-C2-C4-C5 62°; C7-C8-C9-O10 -161°; C8-C9-N11-C12 177°; C9-N11-C12-C13 -173°; N11-C12-C13-O14 3°", "energy_above_the_lowest_kj_per_mol": 0.00}
{"conformer": "2", "shape": "C1-C2-C4-C5 -115°; C7-C8-C9-O10 19°; C8-C9-N11-C12 178°; C9-N11-C12-C13 -175°; N11-C12-C13-O14 3°", "energy_above_the_lowest_kj_per_mol": 0.17}
{"conformer": "3", "shape": "C1-C2-C4-C5 61°; C7-C8-C9-O10 16°; C8-C9-N11-C12 176°; C9-N11-C12-C13 -173°; N11-C12-C13-O14 3°", "energy_above_the_lowest_kj_per_mol": 0.39}
{"conformer": "4", "shape": "C1-C2-C4-C5 -118°; C7-C8-C9-O10 156°; C8-C9-N11-C12 174°; C9-N11-C12-C13 77°; N11-C12-C13-O14 122°; hydrogen bond O15-H···O10 1.74 Å", "energy_above_the_lowest_kj_per_mol": 1.33}
{"conformer": "5", "shape": "C1-C2-C4-C5 -116°; C7-C8-C9-O10 24°; C8-C9-N11-C12 -174°; C9-N11-C12-C13 -77°; N11-C12-C13-O14 -122°; hydrogen bond O15-H···O10 1.75 Å", "energy_above_the_lowest_kj_per_mol": 2.46}